Calculated bond strengths of [N-]=[N+]=NC(=O)CF (gas phase, 298.15 K, ±0.4 kcal/mol):

bond	radicals formed	bond dissociation enthalpy (kcal/mol)
C-N	[N]=[N+]=[N-] + O=[C]CF	77.3
C-C	[N-]=[N+]=N[C]=O + [CH2]F	86.8
C-F	[CH2]C(=O)N=[N+]=[N-] + fluorine atom ([F])	102.8
C-H	[N-]=[N+]=NC(=O)[CH]F + hydrogen atom ([H])	92.3